Computed geometry (isolated molecules, Å, at the energy minimum)

20
C8H8BNO2
B 1.0654 0.7364 -0.6754
O 0.7293 2.0298 -0.4223
C -0.3848 -2.7368 0.2080
C 0.1454 -0.3840 -0.0919
H 2.5214 3.0746 -0.5103
H 1.5679 3.0655 -2.0170
H 1.0357 4.0247 -0.6322
O 2.1522 0.3560 -1.4084
H 2.6819 1.0779 -1.7484
C 0.4344 -1.7362 -0.3035
H -2.1605 -3.1673 1.3457
H -1.2365 0.9822 0.8275
C 1.5133 3.0962 -0.9271
C -1.8149 -1.0562 1.1622
C -1.5130 -2.4022 0.9429
H 1.3116 -2.0010 -0.8777
C -0.9906 -0.0551 0.6494
C -2.9834 -0.7045 1.9174
H -0.1467 -3.7764 0.0354
N -3.9282 -0.4236 2.5258
SMILES: COB(O)c1cccc(C#N)c1

18
C8H9Cl
H 0.6201 1.7929 0.5804
C -0.5565 1.5509 -1.2071
Cl 2.3734 0.2638 -1.1000
H -2.6885 -1.0065 -2.8847
C 0.0457 1.0060 0.0885
C 0.9397 -0.1996 -0.1180
H -0.7581 0.7050 0.7627
C 1.4463 -0.7959 1.1927
C 0.3504 -1.3408 1.9916
C -2.0811 -0.2782 -2.4083
H 0.2408 1.8637 -1.8817
C -0.5700 -1.7913 2.6257
H -1.1535 2.4347 -0.9821
H 1.9740 -0.0256 1.7573
H 2.1638 -1.5855 0.9734
H -1.3716 -2.1976 3.1906
C -1.3978 0.5632 -1.8807
H 0.4228 -0.9593 -0.7005
SMILES: C#CCC[C@@H](Cl)CC#C

22
C6H11N3O2
H 0.8285 2.0729 2.1405
C 0.4861 -0.6557 -1.4025
N -0.6585 0.9648 1.2545
H 0.3947 -1.9298 0.1858
H 0.1485 -0.6419 2.4819
H 0.6717 -2.1717 -2.8584
C -0.8591 -0.3147 0.5739
C -2.2161 -0.4533 -0.0435
C 1.3234 -1.6496 -2.1596
H 1.4471 0.8390 1.0355
H 0.5830 2.1415 -0.7615
O 0.0964 0.3859 -1.8924
H -1.6507 -0.3246 2.6737
H 0.0889 3.3009 0.2734
C 0.6702 1.5954 1.1745
N 0.1966 -0.9876 -0.1019
N 0.7772 2.5741 0.1338
C -0.7641 -0.2301 2.0619
H 2.0741 -1.1124 -2.7316
H -2.9621 0.2540 0.3533
O -2.4809 -1.2786 -0.8795
H 1.8049 -2.3785 -1.5119
SMILES: CC(=O)N[C@@]1(C=O)C[N@@]1CN

22
C6H11ClN2O2
C 1.1375 -1.0427 0.3287
H -2.3942 0.2632 -0.1533
H 0.0994 0.7491 -1.8515
C 0.5369 1.2379 0.8355
O 1.9463 -1.0998 1.2286
N -1.4504 2.1636 -0.1753
O 0.9393 -2.0398 -0.5586
C -0.4686 0.1659 -1.1197
C 1.7647 -3.1844 -0.3279
H -2.3129 1.0835 -1.7298
N 0.3019 0.0084 0.1012
Cl -2.9477 3.0033 0.1336
H 1.1840 1.9049 0.2571
H 1.0358 0.9898 1.7670
C -0.7851 1.9299 1.1085
H -0.6811 -0.8107 -1.5400
C -1.7705 0.8833 -0.8086
H 1.4909 -3.8957 -1.0988
H -0.6113 2.8926 1.5837
H 2.8147 -2.9172 -0.4078
H -1.4061 1.3119 1.7678
H 1.5765 -3.5969 0.6596
SMILES: COC(=O)N1CCN(Cl)CC1